# Computed conformers (gas phase, atoms numbered as in the SMILES, hydrogens last, ±0.1 kcal/mol)

## Cc1ccc(/C=C/[C@@H]2C[C@@H]2F)cc1

conformer,shape,ΔE (kcal/mol)
1,C4-C5-C6-C7 8°; C6-C7-C8-C9 -141°,0.00
2,C4-C5-C6-C7 13°; C6-C7-C8-C9 -144°,0.06
3,C4-C5-C6-C7 -10°; C6-C7-C8-C9 108°,2.33

## Cc1ccc(/C=C/[C@@H]2C[C@@H]2N)cc1

conformer,shape,ΔE (kcal/mol)
1,C4-C5-C6-C7 -2°; C6-C7-C8-C9 -145°; C9-C10-N11-H25 85°,0.00
2,C4-C5-C6-C7 9°; C6-C7-C8-C9 -143°; C9-C10-N11-H25 85°,0.03
3,C4-C5-C6-C7 -16°; C6-C7-C8-C9 124°; C9-C10-N11-H25 74°,3.44

## Cc1ccc(/C=C\[C@@H]2C[C@@H]2N)cc1

conformer,shape,ΔE (kcal/mol)
1,C4-C5-C6-C7 146°; C6-C7-C8-C9 -163°; C9-C10-N11-H25 90°,0.00
2,C4-C5-C6-C7 -147°; C6-C7-C8-C9 132°; C9-C10-N11-H25 88°,1.29
3,C4-C5-C6-C7 -34°; C6-C7-C8-C9 -170°; C9-C10-N11-H25 -23°,1.44
4,C4-C5-C6-C7 148°; C6-C7-C8-C9 178°; C9-C10-N11-H25 -62°,1.61
5,C4-C5-C6-C7 -29°; C6-C7-C8-C9 -57°; C9-C10-N11-H25 81°,1.90

## Cc1ccc(/C=C\[C@@H]2C[C@H]2N)cc1

conformer,shape,ΔE (kcal/mol)
1,C4-C5-C6-C7 36°; C6-C7-C8-C9 121°; C9-C10-N11-H25 161°,0.00
2,C4-C5-C6-C7 -145°; C6-C7-C8-C9 122°; C9-C10-N11-H25 160°,0.01
3,C4-C5-C6-C7 151°; C6-C7-C8-C9 -49°; C9-C10-N11-H25 156°,0.85
4,C4-C5-C6-C7 -33°; C6-C7-C8-C9 -47°; C9-C10-N11-H25 157°,0.87
5,C4-C5-C6-C7 147°; C6-C7-C8-C9 -173°; C9-C10-N11-H25 -78°,1.29

## Cc1ccc(/C=C/[C@@H]2C[C@@H]2P(C)C)cc1

conformer,shape,ΔE (kcal/mol)
1,C4-C5-C6-C7 15°; C6-C7-C8-C9 -149°; C9-C10-P11-C12 101°,0.00
2,C4-C5-C6-C7 -176°; C6-C7-C8-C9 -149°; C9-C10-P11-C12 101°,0.00
3,C4-C5-C6-C7 3°; C6-C7-C8-C9 -152°; C9-C10-P11-C12 101°,0.02
4,C4-C5-C6-C7 -17°; C6-C7-C8-C9 -24°; C9-C10-P11-C12 -158°,2.00
5,C4-C5-C6-C7 158°; C6-C7-C8-C9 -31°; C9-C10-P11-C12 -163°,2.06

## Cc1ccc(/C=C/[C@@H]2C[C@H]2P(C)C)cc1

conformer,shape,ΔE (kcal/mol)
1,C4-C5-C6-C7 -172°; C6-C7-C8-C9 -147°; C9-C10-P11-C12 162°,0.00
2,C4-C5-C6-C7 14°; C6-C7-C8-C9 -147°; C9-C10-P11-C12 -98°,0.05
3,C4-C5-C6-C7 170°; C6-C7-C8-C9 -21°; C9-C10-P11-C12 -95°,1.25
4,C4-C5-C6-C7 13°; C6-C7-C8-C9 93°; C9-C10-P11-C12 165°,1.30
5,C4-C5-C6-C7 2°; C6-C7-C8-C9 -18°; C9-C10-P11-C12 -94°,1.31